# Isomers (computed, gas phase, 298.15 K)

## C6H9NO3 (±0.5 kcal/mol)

| isomer | ΔH relative to the lowest isomer listed (kcal/mol) |
| --- | --- |
| C/N=C(\CC(=O)O)[C@@H]1CO1 | 29.5 |
| C/N=C(\C[C@@H]1CO1)C(=O)O | 28.5 |
| C/N=C(/CC=O)C(=O)OC | 21.3 |
| COC(=O)C/N=C/CC=O | 20.5 |
| COC(=O)C/C=N/CC=O | 19.4 |
| CC(=O)OC/C=N/CC=O | 18.0 |
| CO[C@@H](C#N)COC(C)=O | 15.1 |
| CC(=O)OC/N=C/CC=O | 14.7 |
| COC(=O)[C@@H](C#N)CCO | 8.0 |
| C/N=C(/C=O)CCC(=O)O | 5.4 |
| CC(=O)C/N=C/CC(=O)O | 1.7 |
| C/N=C(\CC(=O)O)C(C)=O | 0.0 |

## C9H13N3O (±0.2 kcal/mol)

| isomer | ΔH relative to the lowest isomer listed (kcal/mol) |
| --- | --- |
| CC(C)/C(=N/O)c1cccc(N)n1 | 0.6 |
| CC(C)/C(=N\O)c1cccc(N)n1 | 0.0 |

## C2H4BrNO2S (±0.3 kcal/mol)

| isomer | ΔH relative to the lowest isomer listed (kcal/mol) |
| --- | --- |
| O=[N+]([O-])CSCBr | 54.1 |
| O=C(O)[C@@H](S)NBr | 0.0 |

## C12H16O (±0.6 kcal/mol)

| isomer | ΔH relative to the lowest isomer listed (kcal/mol) |
| --- | --- |
| C#CC/C(=C\C=C)C(=O)C(C)(C)C | 62.1 |
| C=C/C=C(/C(=O)C1CCC1)C1CC1 | 60.5 |
| C=C/C=C(/C(=O)C1CC1)C1CCC1 | 58.6 |
| C=C/C=C(\C(=C)C)C(=O)C1CCC1 | 50.4 |
| CO[C@@H](c1ccccc1)C1CCC1 | 26.0 |
| C=CC[C@@H](COC)c1ccccc1 | 24.3 |
| CC(C)[C@@H](c1ccccc1)[C@@H]1CO1 | 22.5 |
| OCC[C@@H](c1ccccc1)C1CC1 | 20.7 |
| OC[C@@H](c1ccccc1)C1CCC1 | 17.5 |
| C=CC[C@@H](CCO)c1ccccc1 | 14.6 |
| C=C(C)[C@@H](CCO)c1ccccc1 | 11.2 |
| CC(C)(C)[C@@H](C=O)c1ccccc1 | 0.0 |

## C13H25N (±0.6 kcal/mol)

| isomer | ΔH relative to the lowest isomer listed (kcal/mol) |
| --- | --- |
| C=C[C@@H]1CCCC[C@H]([C@@H](C)CN)CC1 | 32.2 |
| CC[C@@]12CCC[C@H]1NCCCC[C@H]2C | 21.0 |
| C[C@@H]1CCC[C@@H]2CCC[C@@H](N(C)C)[C@@H]21 | 14.6 |
| CC(C)[C@@H]1CCCC[C@]2(C)CCN[C@H]12 | 11.7 |
| CC[C@@H]1[C@@H]2[C@@H](CC[C@@H]1C)CC[C@H]2NC | 10.2 |
| CC(C)[C@@H]1CCC[C@@H]2CCCCN[C@H]21 | 9.8 |
| C[C@@]12CCCC[C@H]1CCC[C@H](N)CC2 | 7.5 |
| CC(C)[C@@H]1C[C@@H]2CCCC[C@H]2N[C@H]1C | 0.0 |

## C13H17N3O3S (±0.9 kcal/mol)

| isomer | ΔH relative to the lowest isomer listed (kcal/mol) |
| --- | --- |
| O=[N+]([O-])[C@@]12CCS[C@H](Nc3ccccn3)[C@@H]1CCOC2 | 51.1 |
| C=C[C@@H]1CC[C@H](NC(=O)c2cnc(S(C)(=O)=O)nc2)C1 | 12.2 |
| CC(=O)N[C@@H](O)[C@H]1OCC[C@@H]1S/C=C/c1cnccn1 | 3.4 |
| CCOc1ccc2nc(S(N)(=O)=O)cnc2c1C(C)C | 0.0 |

## C9H8N2O2 (±0.6 kcal/mol)

| isomer | ΔH relative to the lowest isomer listed (kcal/mol) |
| --- | --- |
| COc1ccc2nc(C=O)[nH]c2c1 | 32.7 |
| O=Cc1nc2ccc(CO)cc2[nH]1 | 26.6 |
| O=Cc1ccc2nc(CO)[nH]c2c1 | 23.5 |
| CC(=O)Oc1ccc2nc[nH]c2c1 | 15.0 |
| COC(=O)c1nc2ccccc2[nH]1 | 14.6 |
| CC(=O)Oc1nc2ccccc2[nH]1 | 11.3 |
| CC(=O)c1ccc2nc(O)[nH]c2c1 | 10.2 |
| Cc1ccc2nc(C(=O)O)[nH]c2c1 | 0.0 |

## C17H24N4O2S (±0.3 kcal/mol)

| isomer | ΔH relative to the lowest isomer listed (kcal/mol) |
| --- | --- |
| CCc1nccnc1/N=C/[C@@H]1CSC[C@@H]2[C@@H]1NCC[C@@H]2C(=O)OC | 5.5 |
| CCc1nccnc1/N=C/[C@@H]1CSC[C@@H]2[C@H]1NCC[C@H]2C(=O)OC | 1.7 |
| CCc1nccnc1/N=C/[C@@H]1CSC[C@H]2[C@H]1NCC[C@H]2C(=O)OC | 0.7 |
| CCc1nccnc1/N=C/[C@@H]1CSC[C@@H]2[C@H]1NCC[C@@H]2C(=O)OC | 0.0 |